Proton affinities, calculated (isolated molecules, 298.15 K, ±0.02 eV):

C[Si](C)(C)NC(=O)Nc1ccc(F)cc1

ion formed: atom, proton affinity (eV)
- C[Si](C)(C)NC(=[OH+])Nc1ccc(F)cc1: O, 9.565

CC(C)C1C=COC=C1

- CC(C)C1C=C[OH+]C=C1: O, 7.847